Reaction energies, calculated (gas phase, 298.15 K, from a machine-learned potential, ±2 kJ/mol):

reaction: type | heat of reaction (kJ/mol) | ΔG (kJ/mol)
C=COCN(C)C + ClCl -> C=COCN(C)CCl + Cl: chlorination of a saturated carbon | -133.1 | -130.9
C=COCN(C)C + [H][H] -> CCOCN(C)C: hydrogenation of the C=C bond | -110.9 | -77.3
C=COCN(C)C + Br -> CN(C)COCCBr: addition of hydrogen bromide to the C=C bond | -51.3 | -9.5
C=COCN(C)C + C=CC=C -> CN(C)COC1CC=CCC1: Diels-Alder reaction with 1,3-butadiene | -154.2 | -93.6
C=COCN(C)C + O -> CN(C)COCCO: addition of water to the C=C bond | -23.7 | 21.2
C=COCN(C)C + ClCl -> C=COC(Cl)N(C)C + Cl: chlorination of a saturated carbon | -139.8 | -136.2
C=COCN(C)C + Cl -> CC(Cl)OCN(C)C: addition of hydrogen chloride to the C=C bond | -73.5 | -29.6
C=COCN(C)C + Cl -> CN(C)COCCCl: addition of hydrogen chloride to the C=C bond | -41.8 | -0.5